**Calculated reaction enthalpies from bond strengths (gas phase, 298.15 K, bond dissociation enthalpies in kJ/mol, ±2 kJ/mol)**

N#CCc1cccc(N[N+](=O)[O-])c1 + ClCl -> O=[N+]([O-])Nc1cccc(Cl)c1 + N#CCCl: ΔH -59.6 kJ/mol
  broken: C-C in N#CCc1cccc(N[N+](=O)[O-])c1 399.6, Cl-Cl in ClCl 242.0
  formed: C-Cl in O=[N+]([O-])Nc1cccc(Cl)c1 403.9, C-Cl in N#CCCl 297.3

O=C=NCC1CCC1 + OO -> O=C=NCO + OC1CCC1: ΔH -218.6 kJ/mol
  broken: C-C in O=C=NCC1CCC1 355.9, O-O in OO 209.5
  formed: C-O in O=C=NCO 375.1, C-O in OC1CCC1 408.9

CCCCc1cccc(S)c1 + Br -> CCCC(Br)c1cccc(S)c1 + [H][H]: ΔH 49.1 kJ/mol
  broken: C-H in CCCCc1cccc(S)c1 368.0, Br-H in Br 364.7
  formed: C-Br in CCCC(Br)c1cccc(S)c1 248.2, H-H in [H][H] 435.4